# Heats of reaction, computed (gas phase, 298.15 K, ±0.6 kcal/mol)

{"reaction": "O=[N+]([O-])CP(=O)(O)O + chlorine (ClCl) -> O=[N+]([O-])C(Cl)P(=O)(O)O + hydrogen chloride (Cl)", "type": "chlorination of a saturated carbon", "reaction_enthalpy_kcal_per_mol": -20.5, "delta_g_kcal_per_mol": -19.6}
{"reaction": "O=[N+]([O-])CP(=O)(O)O + 3 hydrogen ([H][H]) -> NCP(=O)(O)O + 2 water (O)", "type": "reduction of the nitro group with hydrogen", "reaction_enthalpy_kcal_per_mol": -107.3, "delta_g_kcal_per_mol": -104.0}
{"reaction": "C#CCP(=O)(OC)OC + chlorine (ClCl) -> C#CCP(=O)(OC)OCCl + hydrogen chloride (Cl)", "type": "chlorination of a saturated carbon", "reaction_enthalpy_kcal_per_mol": -29.3, "delta_g_kcal_per_mol": -28.3}
{"reaction": "C#CCP(=O)(OC)OC + hydrogen ([H][H]) -> C=CCP(=O)(OC)OC", "type": "hydrogenation of the C#C bond to C=C", "reaction_enthalpy_kcal_per_mol": -41.8, "delta_g_kcal_per_mol": -33.1}
{"reaction": "C#CCP(=O)(OC)OC + chlorine (ClCl) -> C#CC(Cl)P(=O)(OC)OC + hydrogen chloride (Cl)", "type": "chlorination of a saturated carbon", "reaction_enthalpy_kcal_per_mol": -21.3, "delta_g_kcal_per_mol": -20.7}
{"reaction": "C#CCP(=O)(OC)OC + water (O) -> C#CCP(=O)(O)OC + methanol (CO)", "type": "hydrolysis of the phosphate", "reaction_enthalpy_kcal_per_mol": 2.8, "delta_g_kcal_per_mol": 1.8}
{"reaction": "C=CCOP(C)(=O)OC + hydrogen chloride (Cl) -> COP(C)(=O)OCC(C)Cl", "type": "addition of hydrogen chloride to the C=C bond", "reaction_enthalpy_kcal_per_mol": -18.3, "delta_g_kcal_per_mol": -7.7}
{"reaction": "C=CCOP(C)(=O)OC + hydrogen bromide (Br) -> COP(C)(=O)OCCCBr", "type": "addition of hydrogen bromide to the C=C bond", "reaction_enthalpy_kcal_per_mol": -18.8, "delta_g_kcal_per_mol": -7.7}
{"reaction": "C=CCOP(C)(=O)OC + water (O) -> COP(C)(=O)OCC(C)O", "type": "addition of water to the C=C bond", "reaction_enthalpy_kcal_per_mol": -15.4, "delta_g_kcal_per_mol": -3.5}
{"reaction": "C=CCOP(C)(=O)OC + chlorine (ClCl) -> C=CC(Cl)OP(C)(=O)OC + hydrogen chloride (Cl)", "type": "chlorination of a saturated carbon", "reaction_enthalpy_kcal_per_mol": -31.9, "delta_g_kcal_per_mol": -31.0}